**Calculated electron affinities of radicals (isolated molecules, 298.15 K, ±2 kJ/mol)**

| radical | anion | electron affinity (kJ/mol) |
| --- | --- | --- |
| COCC(C)(C)C[NH] | COCC(C)(C)C[NH-] | 83.5 |
| COCC(C)(C)[NH] | COCC(C)(C)[NH-] | 96.1 |
| [CH2]C(=O)NC(C)(C)COC | [CH2-]C(=O)NC(C)(C)COC | 155.6 |
| [CH2]C(=O)OCC(C)(C)OC | [CH2-]C(=O)OCC(C)(C)OC | 186.8 |
| COC(C)(C)C[O] | COC(C)(C)C[O-] | 195.4 |
| COCC(C)(C)[N]C(C)=O | COCC(C)(C)[N-]C(C)=O | 260.4 |
| COCC(C)(C)C([NH])=O | COCC(C)(C)C([NH-])=O | 285.4 |